Conformers (computed, gas phase, atoms numbered as in the SMILES, hydrogens last, ±0.1 kcal/mol):

CS(=O)(=O)CC(=O)[C@@H]1CO1

conformer	shape	energy above the lowest (kcal/mol)
1	C1-S2-C5-C6 -67°; S2-C5-C6-O7 72°; C5-C6-C8-C9 45°	0.00
2	C1-S2-C5-C6 -65°; S2-C5-C6-O7 95°; C5-C6-C8-C9 -127°	3.24
3	C1-S2-C5-C6 68°; S2-C5-C6-O7 -92°; C5-C6-C8-C9 -141°	3.27

18
CS(=O)(=O)CC(=O)[C@@H]1CO1 conformer 1, 0.00 kcal/mol
C -1.862 0.545 1.747
S -0.859 -0.776 1.156
O -1.417 -1.256 -0.077
O -0.618 -1.684 2.235
C 0.707 -0.011 0.763
C 0.601 0.950 -0.404
O 0.045 2.020 -0.291
C 1.206 0.543 -1.706
C 0.983 -0.813 -2.226
O 2.234 -0.445 -1.652
H -1.423 0.935 2.660
H -2.832 0.097 1.950
H -1.935 1.313 0.983
H 1.045 0.522 1.650
H 1.377 -0.844 0.556
H 1.367 1.362 -2.395
H 0.387 -1.508 -1.651
H 0.994 -0.946 -3.299

18
CS(=O)(=O)CC(=O)[C@@H]1CO1 conformer 2, 3.24 kcal/mol
C -0.477 2.478 0.748
S -0.863 0.905 1.444
O -1.988 0.360 0.742
O -0.890 1.028 2.869
C 0.551 -0.103 1.022
C 0.665 -0.286 -0.478
O 1.369 0.439 -1.139
C -0.128 -1.408 -1.072
C 0.596 -2.377 -1.914
O -0.255 -1.395 -2.480
H -1.346 3.101 0.949
H -0.317 2.373 -0.321
H 0.402 2.878 1.244
H 1.442 0.378 1.415
H 0.361 -1.041 1.545
H -1.006 -1.719 -0.521
H 1.652 -2.214 -2.089
H 0.234 -3.395 -1.964

18
CS(=O)(=O)CC(=O)[C@@H]1CO1 conformer 3, 3.27 kcal/mol
C 0.199 -2.416 0.280
S -1.037 -1.238 0.716
O -1.835 -1.781 1.771
O -1.654 -0.757 -0.487
C -0.100 0.124 1.392
C 0.714 0.796 0.305
O 1.853 0.457 0.088
C 0.027 1.848 -0.512
C 0.328 1.900 -1.947
O 0.885 2.848 -1.049
H 0.914 -1.959 -0.397
H 0.682 -2.772 1.185
H -0.336 -3.226 -0.212
H 0.550 -0.261 2.174
H -0.861 0.779 1.816
H -0.936 2.195 -0.164
H 1.036 1.182 -2.340
H -0.428 2.282 -2.619

CS(=O)(=O)CC(=O)CCl

conformer	shape	energy above the lowest (kcal/mol)
1	C1-S2-C5-C6 -71°; S2-C5-C6-O7 85°; C5-C6-C8-Cl9 -62°	0.00
2	C1-S2-C5-C6 67°; S2-C5-C6-O7 -87°; C5-C6-C8-Cl9 -177°	1.06
3	C1-S2-C5-C6 -177°; S2-C5-C6-O7 111°; C5-C6-C8-Cl9 -58°	2.71
4	C1-S2-C5-C6 -99°; S2-C5-C6-O7 -117°; C5-C6-C8-Cl9 52°	3.08

16
CS(=O)(=O)CC(=O)CCl conformer 1, 0.00 kcal/mol
C -0.459 0.649 2.123
S -0.892 1.021 0.455
O 0.120 1.877 -0.096
O -2.268 1.410 0.417
C -0.751 -0.547 -0.389
C 0.710 -0.930 -0.506
O 1.279 -1.499 0.395
C 1.435 -0.517 -1.765
Cl 0.674 -1.309 -3.168
H -1.215 -0.007 2.544
H -0.453 1.607 2.638
H 0.525 0.190 2.147
H -1.306 -1.294 0.174
H -1.221 -0.375 -1.357
H 1.354 0.559 -1.902
H 2.470 -0.834 -1.709

16
CS(=O)(=O)CC(=O)CCl conformer 2, 1.06 kcal/mol
C 1.722 -0.943 1.039
S 0.562 -1.322 -0.232
O 0.276 -2.723 -0.192
O 1.002 -0.707 -1.450
C -0.926 -0.465 0.271
C -0.726 1.039 0.206
O -0.258 1.640 1.139
C -1.120 1.668 -1.110
Cl -0.804 3.397 -1.165
H 2.648 -1.424 0.732
H 1.847 0.133 1.108
H 1.368 -1.362 1.976
H -1.679 -0.829 -0.427
H -1.170 -0.772 1.285
H -0.559 1.171 -1.901
H -2.183 1.499 -1.280

16
CS(=O)(=O)CC(=O)CCl conformer 3, 2.71 kcal/mol
C -0.798 1.063 2.151
S -0.181 -0.231 1.123
O -0.966 -1.406 1.344
O 1.245 -0.283 1.273
C -0.541 0.373 -0.521
C -0.151 -0.660 -1.569
O -0.994 -1.232 -2.211
C 1.321 -0.944 -1.777
Cl 2.175 0.556 -2.221
H -0.586 0.746 3.171
H -0.271 1.985 1.925
H -1.869 1.160 2.001
H -1.613 0.542 -0.588
H 0.023 1.294 -0.654
H 1.430 -1.654 -2.589
H 1.774 -1.310 -0.859

16
CS(=O)(=O)CC(=O)CCl conformer 4, 3.08 kcal/mol
C 1.171 -0.851 -1.408
S -0.559 -0.820 -1.061
O -1.255 -0.868 -2.310
O -0.827 -1.791 -0.039
C -0.865 0.803 -0.356
C -0.926 0.803 1.160
O -1.940 1.116 1.730
C 0.296 0.395 1.956
Cl 1.735 1.316 1.439
H 1.736 -0.684 -0.495
H 1.396 -0.095 -2.155
H 1.364 -1.846 -1.803
H -1.841 1.094 -0.738
H -0.103 1.486 -0.730
H 0.502 -0.662 1.806
H 0.117 0.605 3.004

CS(=O)(=O)CC(=O)F

conformer	shape	energy above the lowest (kcal/mol)
1	C1-S2-C5-C6 -69°; S2-C5-C6-O7 77°	0.00
2	C1-S2-C5-C6 -77°; S2-C5-C6-O7 -113°	0.62
3	C1-S2-C5-C6 -162°; S2-C5-C6-O7 118°	2.81

13
CS(=O)(=O)CC(=O)F conformer 1, 0.00 kcal/mol
C -0.219 -0.828 -1.457
S -0.218 0.768 -0.709
O 0.584 1.646 -1.501
O -1.561 1.112 -0.358
C 0.680 0.522 0.827
C -0.110 -0.327 1.778
O -0.251 -1.501 1.724
F -0.684 0.401 2.738
H -0.791 -0.710 -2.375
H -0.699 -1.539 -0.791
H 0.804 -1.115 -1.681
H 0.840 1.526 1.212
H 1.627 0.044 0.593

13
CS(=O)(=O)CC(=O)F conformer 2, 0.62 kcal/mol
C 0.478 0.699 -1.485
S -0.613 -0.458 -0.727
O -1.938 -0.198 -1.198
O -0.039 -1.764 -0.825
C -0.627 -0.014 1.014
C 0.596 -0.467 1.749
O 0.674 -1.276 2.602
F 1.689 0.206 1.321
H 0.464 0.446 -2.543
H 1.476 0.582 -1.076
H 0.092 1.703 -1.334
H -1.499 -0.524 1.414
H -0.754 1.064 1.090

13
CS(=O)(=O)CC(=O)F conformer 3, 2.81 kcal/mol
C -1.580 -0.061 -1.123
S 0.140 0.196 -0.823
O 0.407 1.600 -0.866
O 0.878 -0.719 -1.633
C 0.290 -0.313 0.897
C 1.557 0.224 1.501
O 1.648 0.972 2.408
F 2.634 -0.278 0.887
H -2.163 0.597 -0.486
H -1.822 -1.107 -0.958
H -1.729 0.196 -2.170
H -0.552 0.094 1.449
H 0.292 -1.401 0.916

CS(=O)(=O)CC(=O)c1ccc(C(F)(F)F)cc1

conformer	shape	energy above the lowest (kcal/mol)
1	C1-S2-C5-C6 -64°; S2-C5-C6-O7 85°; C5-C6-C8-C9 -165°; C10-C11-C12-F13 50°	0.00
2	C1-S2-C5-C6 -62°; S2-C5-C6-O7 85°; C5-C6-C8-C9 18°; C10-C11-C12-F13 90°	0.04
3	C1-S2-C5-C6 63°; S2-C5-C6-O7 -85°; C5-C6-C8-C9 -16°; C10-C11-C12-F13 64°	0.05

C[S@@](=O)C(=O)CCC(=O)O

conformer	shape	energy above the lowest (kcal/mol)
1	C1-S2-C4-O5 70°; S2-C4-C6-C7 159°; C4-C6-C7-C8 -66°; C6-C7-C8-O9 1°; C7-C8-O10-H18 -179°	0.00
2	C1-S2-C4-O5 55°; S2-C4-C6-C7 -174°; C4-C6-C7-C8 69°; C6-C7-C8-O9 11°; C7-C8-O10-H18 -179°	1.39
3	C1-S2-C4-O5 54°; S2-C4-C6-C7 55°; C4-C6-C7-C8 46°; C6-C7-C8-O9 -16°; C7-C8-O10-H18 177°	1.70
4	C1-S2-C4-O5 66°; S2-C4-C6-C7 169°; C4-C6-C7-C8 -62°; C6-C7-C8-O9 165°; C7-C8-O10-H18 -179°	2.56

18
C[S@@](=O)C(=O)CCC(=O)O conformer 1, 0.00 kcal/mol
C -1.307 -1.961 -1.276
S -1.818 -1.693 0.432
O -0.950 -2.519 1.304
C -1.141 0.032 0.433
O -1.693 0.875 -0.219
C 0.055 0.235 1.320
C 0.846 1.455 0.893
C 1.454 1.252 -0.467
O 1.330 0.262 -1.142
O 2.171 2.318 -0.859
H -1.818 -1.230 -1.900
H -0.227 -1.847 -1.342
H -1.614 -2.971 -1.533
H -0.316 0.344 2.342
H 0.651 -0.677 1.309
H 1.648 1.672 1.598
H 0.214 2.341 0.844
H 2.516 2.111 -1.737

18
C[S@@](=O)C(=O)CCC(=O)O conformer 2, 1.39 kcal/mol
C 0.003 2.957 1.291
S 1.022 1.496 1.546
O 0.575 0.834 2.795
C 0.259 0.572 0.131
O 0.240 1.062 -0.965
C -0.264 -0.783 0.510
C -0.746 -1.551 -0.703
C 0.400 -1.942 -1.597
O 1.565 -1.862 -1.309
O -0.033 -2.429 -2.774
H 0.156 3.308 0.274
H -1.037 2.694 1.472
H 0.337 3.699 2.012
H 0.531 -1.313 1.036
H -1.055 -0.635 1.247
H -1.252 -2.467 -0.400
H -1.456 -0.972 -1.292
H 0.756 -2.669 -3.276

18
C[S@@](=O)C(=O)CCC(=O)O conformer 3, 1.70 kcal/mol
C 2.186 -0.483 1.336
S 0.624 0.194 1.903
O 0.471 1.563 1.345
C -0.427 -1.006 0.950
O -0.215 -2.174 1.116
C -1.632 -0.453 0.223
C -1.396 0.693 -0.754
C -0.218 0.448 -1.645
O 0.639 -0.378 -1.446
O -0.196 1.276 -2.699
H 2.964 0.048 1.878
H 2.197 -1.542 1.581
H 2.264 -0.322 0.265
H -2.087 -1.310 -0.272
H -2.323 -0.111 0.998
H -2.279 0.852 -1.369
H -1.185 1.621 -0.225
H 0.614 1.083 -3.187

18
C[S@@](=O)C(=O)CCC(=O)O conformer 4, 2.56 kcal/mol
C 0.936 -0.781 -2.403
S -0.746 -0.139 -2.321
O -1.655 -1.276 -2.043
C -0.415 0.722 -0.711
O 0.369 1.630 -0.681
C -1.217 0.199 0.444
C -0.718 0.748 1.767
C 0.699 0.376 2.119
O 1.352 0.908 2.973
O 1.167 -0.664 1.390
H 1.109 -1.418 -1.539
H 1.006 -1.354 -3.324
H 1.622 0.063 -2.419
H -1.206 -0.890 0.400
H -2.258 0.484 0.269
H -0.765 1.835 1.791
H -1.346 0.382 2.580
H 2.065 -0.826 1.708

C[S@@](=O)C(=O)CCl

conformer	shape	energy above the lowest (kcal/mol)
1	C1-S2-C4-O5 57°; S2-C4-C6-Cl7 -180°	0.00
2	C1-S2-C4-O5 47°; S2-C4-C6-Cl7 -72°	0.75
3	C1-S2-C4-O5 71°; S2-C4-C6-Cl7 87°	0.79

12
C[S@@](=O)C(=O)CCl conformer 1, 0.00 kcal/mol
C -0.538 1.885 0.269
S -1.056 0.435 -0.662
O -0.303 0.406 -1.939
C -0.215 -0.748 0.496
O -0.486 -0.754 1.660
C 0.739 -1.657 -0.235
Cl 1.534 -2.790 0.852
H 0.547 1.956 0.235
H -0.900 1.780 1.289
H -0.991 2.744 -0.217
H 1.481 -1.051 -0.752
H 0.188 -2.205 -0.997

12
C[S@@](=O)C(=O)CCl conformer 2, 0.75 kcal/mol
C 0.190 -1.261 1.563
S -0.138 0.451 1.122
O 1.160 1.163 1.042
C -0.612 0.031 -0.627
O -1.361 -0.871 -0.875
C -0.008 0.969 -1.642
Cl -0.863 2.521 -1.482
H 0.429 -1.268 2.622
H -0.705 -1.846 1.363
H 1.036 -1.617 0.978
H -0.169 0.579 -2.640
H 1.041 1.149 -1.423

12
C[S@@](=O)C(=O)CCl conformer 3, 0.79 kcal/mol
C -0.030 -1.715 0.757
S -1.264 -0.549 0.149
O -1.578 0.407 1.234
C -0.076 0.280 -1.011
O 0.296 -0.302 -1.990
C 0.300 1.691 -0.632
Cl 1.674 1.573 0.495
H 0.388 -2.244 -0.097
H -0.552 -2.402 1.416
H 0.731 -1.159 1.299
H -0.510 2.186 -0.106
H 0.622 2.234 -1.514